Calculated isomers (isolated molecules, 298.15 K):

**C12H13N (±0.2 kcal/mol)**

isomer: ΔH relative to the lowest isomer listed (kcal/mol)
C#CC/C=C\Cc1ccc(N)cc1: 1.7
C#CC/C=C/Cc1ccc(N)cc1: 0.0

**C16H20N2S2 (±0.9 kcal/mol)**

C#Cc1cccc2c1S[C@H]1C[C@H](N)[C@@H](SC)CN[C@@H]1C2: 12.6
C[C@H]1CSCCCC[C@H]1/C=C/c1cccc2nnsc12: 0.0

**C15H17N3O3S2 (±0.3 kcal/mol)**

O=C(Oc1nc[nH]c1Oc1cncs1)[C@H]1C[C@@H]2CCSC[C@@H]2C1: 2.4
O=C(Oc1nc[nH]c1Oc1cncs1)[C@@H]1C[C@@H]2CCSC[C@@H]2C1: 0.4
O=C(Oc1nc[nH]c1Oc1cncs1)[C@H]1C[C@H]2CCSC[C@@H]2C1: 0.2
O=C(Oc1nc[nH]c1Oc1cncs1)[C@H]1C[C@@H]2CCSC[C@H]2C1: 0.0